Computed reaction enthalpies from bond strengths (gas phase, 298.15 K, bond dissociation enthalpies in kcal/mol, ±0.5 kcal/mol)

OCCCOCOC(F)(F)F + chlorine (ClCl) -> OCCC(Cl)OCOC(F)(F)F + hydrogen chloride (Cl): ΔH -30.6 kcal/mol
  broken: C-H in OCCCOCOC(F)(F)F 97.0, Cl-Cl in chlorine (ClCl) 57.8
  formed: C-Cl in OCCC(Cl)OCOC(F)(F)F 82.4, H-Cl in hydrogen chloride (Cl) 103.0

OCCOCCO + hydrogen sulfide (S) -> OCCS + ethylene glycol (OCCO): ΔH -3.3 kcal/mol
  broken: C-O in OCCOCCO 87.8, S-H in hydrogen sulfide (S) 90.9
  formed: C-S in OCCS 76.5, O-H in ethylene glycol (OCCO) 105.5

OCCOCF + hydrogen chloride (Cl) -> FCCl + ethylene glycol (OCCO): ΔH 7.1 kcal/mol
  broken: C-O in OCCOCF 94.5, Cl-H in hydrogen chloride (Cl) 103.0
  formed: C-Cl in FCCl 84.9, O-H in ethylene glycol (OCCO) 105.5

OCCOCc1ccccc1 + hydrogen peroxide (OO) -> OOCc1ccccc1 + ethylene glycol (OCCO): ΔH -2.5 kcal/mol
  broken: O-C in OCCOCc1ccccc1 87.8, O-O in hydrogen peroxide (OO) 50.1
  formed: O-O in OOCc1ccccc1 44.7, C-O in ethylene glycol (OCCO) 95.7

OCOCS + methane (C) -> CCOCO + hydrogen sulfide (S): ΔH -1.1 kcal/mol
  broken: C-S in OCOCS 73.2, C-H in methane (C) 104.7
  formed: C-C in CCOCO 88.1, S-H in hydrogen sulfide (S) 90.9